**Vibrations, computed (isolated molecules, harmonic)**

C#Cc1cnccc1C(=O)O, C8H5NO2

Vibrational wavenumbers, cm⁻¹: 31, 114, 137, 169, 219, 339, 357, 405, 448, 534, 553, 581, 604, 642, 648, 657, 724, 748, 808, 831, 869, 958, 1001, 1075, 1108, 1191, 1216, 1228, 1262, 1316, 1383, 1429, 1522, 1601, 1626, 1814, 2168, 3186, 3189, 3231, 3463, 3778
Zero-point energy: 3.048 eV
Entropy at 298.15 K (vibrations below 60 cm^-1 counted as 60): 396.3 J/(mol K)
Rotational constants (GHz): 1.480, 1.198, 0.667

C#Cc1cnccc1C(C)=O, C9H7NO

Vibrational wavenumbers, cm⁻¹: 30, 111, 148, 168, 205, 234, 336, 345, 396, 440, 509, 549, 583, 605, 617, 637, 666, 719, 765, 819, 865, 957, 984, 1006, 1047, 1076, 1098, 1193, 1202, 1259, 1282, 1322, 1402, 1430, 1467, 1484, 1513, 1589, 1625, 1745, 2163, 3057, 3133, 3166, 3182, 3188, 3221, 3458
Zero-point energy: 3.657 eV
Entropy at 298.15 K (vibrations below 60 cm^-1 counted as 60): 405.1 J/(mol K)
Rotational constants (GHz): 1.470, 1.167, 0.661

C#Cc1cnccc1C(F)(F)F, C8H4F3N

Vibrational wavenumbers, cm⁻¹: 47, 110, 116, 148, 211, 306, 318, 354, 374, 488, 512, 533, 552, 608, 623, 645, 664, 675, 767, 783, 824, 860, 956, 1000, 1075, 1092, 1192, 1201, 1210, 1225, 1262, 1316, 1355, 1435, 1527, 1605, 1639, 2173, 3188, 3191, 3232, 3462
Zero-point energy: 2.780 eV
Entropy at 298.15 K (vibrations below 60 cm^-1 counted as 60): 410.6 J/(mol K)
Rotational constants (GHz): 1.321, 0.936, 0.606

C#Cc1cnccc1C1CC1, C10H9N

Vibrational wavenumbers, cm⁻¹: 58, 112, 126, 172, 204, 325, 355, 363, 458, 515, 561, 592, 593, 621, 666, 732, 768, 799, 818, 836, 848, 923, 932, 952, 996, 1052, 1063, 1079, 1088, 1140, 1159, 1209, 1212, 1225, 1266, 1270, 1335, 1413, 1435, 1478, 1511, 1532, 1598, 1635, 2163, 3147, 3150, 3174, 3178, 3193, 3199, 3234, 3248, 3461
Zero-point energy: 4.350 eV
Entropy at 298.15 K (vibrations below 60 cm^-1 counted as 60): 400.2 J/(mol K)
Rotational constants (GHz): 1.443, 1.105, 0.658

C#Cc1cnccc1NC(C)=O, C9H8N2O

Vibrational wavenumbers, cm⁻¹: 24, 58, 76, 111, 134, 189, 246, 327, 334, 358, 486, 492, 545, 566, 574, 600, 612, 640, 677, 686, 768, 791, 865, 869, 954, 976, 1005, 1020, 1059, 1072, 1187, 1214, 1256, 1271, 1305, 1345, 1405, 1439, 1476, 1496, 1503, 1553, 1620, 1644, 1777, 2158, 3055, 3130, 3172, 3180, 3183, 3264, 3458, 3592
Zero-point energy: 4.141 eV
Entropy at 298.15 K (vibrations below 60 cm^-1 counted as 60): 439.6 J/(mol K)
Rotational constants (GHz): 1.374, 0.770, 0.495

C#Cc1cnccc1SC, C8H7NS

Vibrational wavenumbers, cm⁻¹: 67, 109, 130, 145, 168, 246, 287, 348, 387, 488, 528, 556, 577, 632, 662, 700, 729, 758, 810, 852, 953, 980, 997, 999, 1069, 1115, 1205, 1214, 1252, 1304, 1354, 1426, 1475, 1494, 1501, 1578, 1611, 2165, 3057, 3151, 3163, 3178, 3181, 3210, 3460
Zero-point energy: 3.426 eV
Entropy at 298.15 K (vibrations below 60 cm^-1 counted as 60): 405.7 J/(mol K)
Rotational constants (GHz): 1.677, 1.070, 0.704